Tautomeric equilibria (computed, gas phase, 298.15 K, ±3 kJ/mol)

tautomer A: tautomer B, ΔH (A to B) (kJ/mol), ΔG (A to B) (kJ/mol), B at equilibrium (%)
CC(=O)c1cccc(C(=O)NCBr)c1: CC(=O)c1cccc(C(O)=NCBr)c1, 50, 50, <1
CC(=O)c1cccc(C(=O)NCBr)c1: C=C(O)c1cccc(C(=O)NCBr)c1, 52, 54, <1
CC(=O)c1cccc(C(=O)NCBr)c1: C=C(O)c1cccc(C(O)=NCBr)c1, 101, 104, <1